## Conformers (calculated, gas phase, atoms numbered as in the SMILES, hydrogens last, ±0.1 kcal/mol)

### C1CCCC(CO[C@@H]2CC[C@@H]3[C@@H](NC2)[C@@H]2CCOCS[C@@H]32)CC1

conformer: shape, energy above the lowest (kcal/mol)
- 1: C4-C5-C6-O7 167°; C5-C6-O7-C8 179°; C6-O7-C8-C9 -72°, 0.00
- 2: C4-C5-C6-O7 55°; C5-C6-O7-C8 -177°; C6-O7-C8-C9 -70°, 0.93
- 3: C4-C5-C6-O7 176°; C5-C6-O7-C8 -106°; C6-O7-C8-C9 -162°, 1.44
- 4: C4-C5-C6-O7 178°; C5-C6-O7-C8 -66°; C6-O7-C8-C9 -63°, 1.73
- 5: C4-C5-C6-O7 171°; C5-C6-O7-C8 -87°; C6-O7-C8-C9 -81°, 1.76

### C1CCCC(CO[C@@H]2CC[C@@H]3[C@@H](NC2)[C@H]2CCOCS[C@H]23)CC1

- 1: C4-C5-C6-O7 64°; C5-C6-O7-C8 -172°; C6-O7-C8-C9 -155°, 0.00
- 2: C4-C5-C6-O7 174°; C5-C6-O7-C8 169°; C6-O7-C8-C9 -84°, 0.42
- 3: C4-C5-C6-O7 -62°; C5-C6-O7-C8 178°; C6-O7-C8-C9 -83°, 0.78
- 4: C4-C5-C6-O7 176°; C5-C6-O7-C8 123°; C6-O7-C8-C9 -164°, 1.07
- 5: C4-C5-C6-O7 58°; C5-C6-O7-C8 74°; C6-O7-C8-C9 43°, 3.26

### C1CCCC(CO[C@@H]2CC[C@@H]3[C@H](NC2)[C@@H]2CCOCS[C@H]32)CC1

- 1: C4-C5-C6-O7 179°; C5-C6-O7-C8 176°; C6-O7-C8-C9 -82°, 0.00
- 2: C4-C5-C6-O7 61°; C5-C6-O7-C8 81°; C6-O7-C8-C9 -142°, 0.47
- 3: C4-C5-C6-O7 -177°; C5-C6-O7-C8 -81°; C6-O7-C8-C9 -85°, 0.71
- 4: C4-C5-C6-O7 60°; C5-C6-O7-C8 180°; C6-O7-C8-C9 -82°, 0.90
- 5: C4-C5-C6-O7 56°; C5-C6-O7-C8 59°; C6-O7-C8-C9 -175°, 1.17